Bond strengths (calculated, gas phase, 298.15 K, ±0.5 kcal/mol):

CN(C)COc1ccccc1:

bond: radicals formed, bond dissociation enthalpy (kcal/mol)
C-H: CN(C)COc1cc[c]cc1 + hydrogen atom ([H]), 113.7
C-H: CN(C)COc1c[c]ccc1 + hydrogen atom ([H]), 112.3
C-H: CN(C)COc1[c]cccc1 + hydrogen atom ([H]), 112.2
C-O: CN(C)C[O] + phenyl radical ([c]1ccccc1), 101.2
C-H: CN(C)[CH]Oc1ccccc1 + hydrogen atom ([H]), 96.4
C-H: [CH2]N(C)COc1ccccc1 + hydrogen atom ([H]), 93.6
C-N: C[N]C + [CH2]Oc1ccccc1, 81.8
C-N: methyl radical ([CH3]) + C[N]COc1ccccc1, 81.3
C-O: [CH2]N(C)C + phenoxy radical ([O]c1ccccc1), 62.8

CC(=O)Nc1cncs1:

C-H: CC(=O)Nc1[c]ncs1 + hydrogen atom ([H]), 114.4
C-N: CC([NH])=O + [c]1cncs1, 112.8
C-H: CC(=O)Nc1cn[c]s1 + hydrogen atom ([H]), 110.8
C-H: [CH2]C(=O)Nc1cncs1 + hydrogen atom ([H]), 97.8
C-C: methyl radical ([CH3]) + O=[C]Nc1cncs1, 90.4
N-H: CC(=O)[N]c1cncs1 + hydrogen atom ([H]), 87.0
C-N: acetyl radical (C[C]=O) + [NH]c1cncs1, 76.7

COc1cc(C(C)=O)[nH]n1:

C-H: COc1[c]c(C(C)=O)[nH]n1 + hydrogen atom ([H]), 121.7
C-O: methoxy radical (C[O]) + CC(=O)c1c[c]n[nH]1, 108.2
C-C: COc1c[c][nH]n1 + acetyl radical (C[C]=O), 106.7
N-H: COC1=N[N]C(C(C)=O)=C1 + hydrogen atom ([H]), 99.7
C-H: [CH2]Oc1cc(C(C)=O)[nH]n1 + hydrogen atom ([H]), 98.8
C-H: [CH2]C(=O)c1cc(OC)n[nH]1 + hydrogen atom ([H]), 96.2
C-C: COc1cc([C]=O)[nH]n1 + methyl radical ([CH3]), 88.2
C-O: methyl radical ([CH3]) + CC(=O)c1cc([O])n[nH]1, 66.1

CC(=O)OCOC(=O)c1cccc(C(C)(C)C)c1:

C-H: CC(=O)OCOC(=O)c1[c]ccc(C(C)(C)C)c1 + hydrogen atom ([H]), 114.4
C-H: CC(=O)OCOC(=O)c1c[c]cc(C(C)(C)C)c1 + hydrogen atom ([H]), 112.7
C-H: CC(=O)OCOC(=O)c1[c]c(C(C)(C)C)ccc1 + hydrogen atom ([H]), 112.5
C-H: CC(=O)OCOC(=O)c1cc[c]c(C(C)(C)C)c1 + hydrogen atom ([H]), 111.4
C-C: CC(=O)OCO[C]=O + CC(C)(C)c1c[c]ccc1, 108.3
C-H: [CH2]C(C)(C)c1cccc(C(=O)OCOC(C)=O)c1 + hydrogen atom ([H]), 102.4
C-H: CC(=O)O[CH]OC(=O)c1cccc(C(C)(C)C)c1 + hydrogen atom ([H]), 100.6
C-C: CC(=O)OCOC(=O)c1c[c]ccc1 + tert-butyl radical (C[C](C)C), 99.1
C-H: [CH2]C(=O)OCOC(=O)c1cccc(C(C)(C)C)c1 + hydrogen atom ([H]), 98.5
C-O: CC(=O)OC[O] + CC(C)(C)c1cccc([C]=O)c1, 97.0
C-O: acetyl radical (C[C]=O) + CC(C)(C)c1cccc(C(=O)OC[O])c1, 96.7
C-C: methyl radical ([CH3]) + CC(C)(C)c1cccc(C(=O)OCO[C]=O)c1, 94.7
C-O: [CH2]OC(C)=O + CC(C)(C)c1cccc(C([O])=O)c1, 89.9
C-O: CC([O])=O + [CH2]OC(=O)c1cccc(C(C)(C)C)c1, 89.6
C-C: C[C](C)c1cccc(C(=O)OCOC(C)=O)c1 + methyl radical ([CH3]), 76.2

CCc1ccc(P(C)C)c(N(C)C)c1C(F)F:

C-H: CCc1[c]cc(P(C)C)c(N(C)C)c1C(F)F + hydrogen atom ([H]), 112.4
C-H: CCc1c[c]c(P(C)C)c(N(C)C)c1C(F)F + hydrogen atom ([H]), 110.6
C-F: CCc1ccc(P(C)C)c(N(C)C)c1[CH]F + fluorine atom ([F]), 109.6
C-H: [CH2]Cc1ccc(P(C)C)c(N(C)C)c1C(F)F + hydrogen atom ([H]), 102.2
C-C: ethyl radical ([CH2]C) + CN(C)c1c(C(F)F)[c]ccc1P(C)C, 101.2
C-C: CCc1[c]c(N(C)C)c(P(C)C)cc1 + F[CH]F, 100.0
C-H: CCc1ccc(P(C)C)c(N(C)C)c1[C](F)F + hydrogen atom ([H]), 98.8
C-H: [CH2]P(C)c1ccc(CC)c(C(F)F)c1N(C)C + hydrogen atom ([H]), 97.1
C-H: [CH2]N(C)c1c(P(C)C)ccc(CC)c1C(F)F + hydrogen atom ([H]), 89.0
C-H: C[CH]c1ccc(P(C)C)c(N(C)C)c1C(F)F + hydrogen atom ([H]), 88.2
C-N: CCc1ccc(P(C)C)[c]c1C(F)F + C[N]C, 88.1
C-P: CCc1cc[c]c(N(C)C)c1C(F)F + C[P]C, 81.8
C-C: methyl radical ([CH3]) + [CH2]c1ccc(P(C)C)c(N(C)C)c1C(F)F, 77.3
C-N: CCc1ccc(P(C)C)c([N]C)c1C(F)F + methyl radical ([CH3]), 71.3
C-P: CCc1ccc([P]C)c(N(C)C)c1C(F)F + methyl radical ([CH3]), 70.8

NC(=O)CNS(=O)(=O)c1cccc(Br)c1:

C-H: NC(=O)CNS(=O)(=O)c1[c]c(Br)ccc1 + hydrogen atom ([H]), 115.8
C-H: NC(=O)CNS(=O)(=O)c1[c]ccc(Br)c1 + hydrogen atom ([H]), 114.7
N-H: [NH]C(=O)CNS(=O)(=O)c1cccc(Br)c1 + hydrogen atom ([H]), 114.3
C-H: NC(=O)CNS(=O)(=O)c1cc[c]c(Br)c1 + hydrogen atom ([H]), 114.3
C-H: NC(=O)CNS(=O)(=O)c1c[c]cc(Br)c1 + hydrogen atom ([H]), 113.0
N-H: NC(=O)C[N]S(=O)(=O)c1cccc(Br)c1 + hydrogen atom ([H]), 102.2
C-N: amino radical ([NH2]) + O=[C]CNS(=O)(=O)c1cccc(Br)c1, 100.6
C-H: NC(=O)[CH]NS(=O)(=O)c1cccc(Br)c1 + hydrogen atom ([H]), 92.0
C-N: [CH2]C(N)=O + [NH]S(=O)(=O)c1cccc(Br)c1, 87.1
C-S: NC(=O)CN[S](=O)=O + Brc1c[c]ccc1, 84.5
C-C: N[C]=O + [CH2]NS(=O)(=O)c1cccc(Br)c1, 83.3
C-Br: NC(=O)CNS(=O)(=O)c1c[c]ccc1 + bromine atom ([Br]), 81.4
N-S: [NH]CC(N)=O + O=[S](=O)c1cccc(Br)c1, 73.1

CN(C)C1C2CC21:

C-H: CN(C)C1[C]2CC21 + hydrogen atom ([H]), 114.8
C-H: CN(C)C1C2[CH]C21 + hydrogen atom ([H]), 102.0
C-H: CN(C)[C]1C2CC12 + hydrogen atom ([H]), 97.3
C-H: [CH2]N(C)C1C2CC21 + hydrogen atom ([H]), 92.5
C-N: C[N]C + [CH]1C2CC12, 83.0
C-N: methyl radical ([CH3]) + C[N]C1C2CC21, 78.0

C#CPC:

C-H: [C]#CPC + hydrogen atom ([H]), 126.8
C-P: [C]#C + C[PH], 109.2
C-H: C#CP[CH2] + hydrogen atom ([H]), 99.0
P-H: C#C[P]C + hydrogen atom ([H]), 76.3
C-P: C#C[PH] + methyl radical ([CH3]), 69.0